Calculated geometry (isolated molecules, Å, at the energy minimum):

24
C9H11NO2S
C 3.27 2.04 -0.98
H -1.79 -1.94 -1.93
S -1.49 0.42 -1.55
O 1.61 0.15 -1.66
H 0.31 -0.79 3.66
N -3.09 -0.86 0.64
C -1.26 -1.14 -2.43
H -1.67 -1.00 -3.43
H 2.84 2.40 -1.91
H 3.94 1.21 -1.20
O 2.24 1.62 -0.08
C 0.88 -0.06 1.73
H 3.80 2.83 -0.46
H 1.90 0.15 2.00
C 0.45 0.20 0.43
C -0.02 -0.58 2.66
H -3.41 -0.37 -0.18
C -0.88 -0.04 0.05
H -2.02 -1.25 3.01
C -1.33 -0.84 2.29
C 1.46 0.64 -0.57
C -1.78 -0.57 1.00
H -0.20 -1.35 -2.50
H -3.75 -0.86 1.40

Structure: COC(=O)c1cccc(N)c1SC